Bonds broken and formed (calculated, isolated molecules, 298.15 K, bond dissociation enthalpies in kcal/mol, ±0.6 kcal/mol)

CN(C)c1cc(C(=O)O)[nH]n1 + ClCl (chlorine) -> CN(C)c1cc(Cl)[nH]n1 + O=C(O)Cl
Broken: C-C in CN(C)c1cc(C(=O)O)[nH]n1 113.8, Cl-Cl in ClCl (chlorine) 57.8
Formed: C-Cl in CN(C)c1cc(Cl)[nH]n1 100.5, C-Cl in O=C(O)Cl 84.1
ΔH = 171.6 - 184.6 = -13.0 kcal/mol

CP(C)(=O)Cc1ccc(C#N)cc1 + O (water) -> CP(C)(=O)CO + N#Cc1ccccc1 (benzonitrile)
Broken: C-C in CP(C)(=O)Cc1ccc(C#N)cc1 104.9, O-H in O (water) 118.6
Formed: C-O in CP(C)(=O)CO 92.2, C-H in N#Cc1ccccc1 (benzonitrile) 113.2
ΔH = 223.5 - 205.4 = 18.1 kcal/mol

C=CC1CCCS1 + O (water) -> C=CO (vinyl alcohol) + C1CCSC1
Broken: C-C in C=CC1CCCS1 92.6, O-H in O (water) 118.6
Formed: C-O in C=CO (vinyl alcohol) 109.7, C-H in C1CCSC1 91.2
ΔH = 211.2 - 200.9 = 10.3 kcal/mol